Computed reaction energies (isolated molecules, 298.15 K, machine-learned potential, ±0.7 kcal/mol)

reaction: type; heat of reaction (kcal/mol); ΔG (kcal/mol)
- CC(=O)Cc1ccc([N+](=O)[O-])s1 + O = CC(O)(O)Cc1ccc([N+](=O)[O-])s1: hydration of the carbonyl group; -8.0; 4.3
- CC(=O)Cc1ccc([N+](=O)[O-])s1 + C = CC + O=CCc1ccc([N+](=O)[O-])s1: exchange of groups with methane; 10.5; 9.7
- CC(=O)Cc1ccc([N+](=O)[O-])s1 + ClCl = CC(=O)C(Cl)c1ccc([N+](=O)[O-])s1 + Cl: chlorination of a saturated carbon; -26.0; -25.2
- CC(=O)Cc1ccc([N+](=O)[O-])s1 + NO = CC(Cc1ccc([N+](=O)[O-])s1)=NO + O: oxime formation; -12.1; -9.9